Conformers, calculated (gas phase, atoms numbered as in the SMILES, hydrogens last, ±0.1 kcal/mol)

**Fc1ccnc(C2CC2)c1**

conformer,shape,relative energy (kcal/mol)
1,N5-C6-C7-C8 145°,0.00
2,N5-C6-C7-C8 47°,2.11

**CCC[P@@H]c1ccc([N+](=O)[O-])cc1**

conformer,shape,relative energy (kcal/mol)
1,C1-C2-C3-P4 179°; C2-C3-P4-C5 -54°; C3-P4-C5-C6 108°; C7-C8-N9-O10 -180°,0.00
2,C1-C2-C3-P4 -66°; C2-C3-P4-C5 -45°; C3-P4-C5-C6 106°; C7-C8-N9-O10 0°,0.46
3,C1-C2-C3-P4 -178°; C2-C3-P4-C5 -171°; C3-P4-C5-C6 -80°; C7-C8-N9-O10 180°,0.77
4,C1-C2-C3-P4 66°; C2-C3-P4-C5 75°; C3-P4-C5-C6 -100°; C7-C8-N9-O10 1°,0.98
5,C1-C2-C3-P4 65°; C2-C3-P4-C5 179°; C3-P4-C5-C6 106°; C7-C8-N9-O10 1°,1.07